# Proton affinities of C=CC=NN (calculated, gas phase, 298.15 K, ±0.017 eV)

| ion formed | atom | proton affinity (eV) |
| --- | --- | --- |
| C=CC=[NH+]N | N | 9.286 |
| C=CC=N[NH3+] | N | 8.964 |